**Conformers of NS(=O)(=O)[C@]1(NC(=O)c2ccncc2)CO[C@@H]2OCN[C@H]2C1, computed (isolated molecules, atoms numbered as in the SMILES, hydrogens last, machine-learned potential, ±0.4 kJ/mol)**

conformer: shape | relative energy (kJ/mol)
1: H23-N1-S2-O3 57°; N1-S2-C5-N6 95°; S2-C5-N6-C7 -60°; C5-N6-C7-O8 -9°; N6-C7-C9-C10 22°; S2 on C5 axial; N6 on C5 equatorial; O18 on C17 equatorial; N20 on C21 equatorial; hydrogen bond N1-H···O8 2.09 Å | 0.0
2: H23-N1-S2-O3 -40°; N1-S2-C5-N6 92°; S2-C5-N6-C7 -60°; C5-N6-C7-O8 -15°; N6-C7-C9-C10 -40°; S2 on C5 axial; N6 on C5 equatorial; O18 on C17 equatorial; N20 on C21 equatorial; hydrogen bond N1-H···O8 2.09 Å | 7.4
3: H23-N1-S2-O3 137°; N1-S2-C5-N6 -71°; S2-C5-N6-C7 177°; C5-N6-C7-O8 -5°; N6-C7-C9-C10 -158°; S2 on C5 axial; N6 on C5 equatorial; O18 on C17 equatorial; N20 on C21 equatorial; hydrogen bond N6-H···O3 2.17 Å | 8.3
4: H23-N1-S2-O3 162°; N1-S2-C5-N6 -82°; S2-C5-N6-C7 64°; C5-N6-C7-O8 -1°; N6-C7-C9-C10 156°; hydrogen bond N1-H···O8 1.94 Å | 12.9
5: H23-N1-S2-O3 -137°; N1-S2-C5-N6 64°; S2-C5-N6-C7 -92°; C5-N6-C7-O8 -9°; N6-C7-C9-C10 -158°; S2 on C5 axial; N6 on C5 equatorial; O18 on C17 equatorial; N20 on C21 equatorial | 13.1